Proton affinities (computed, isolated molecules, 298.15 K, machine-learned potential, ±2 kJ/mol):

CC(=O)NN1CCN(OC(C)=O)CC1

ion formed	atom	proton affinity (kJ/mol)
CC(=O)NN1CC[NH+](OC(C)=O)CC1	N	944.0
CC(=O)N[NH+]1CCN(OC(C)=O)CC1	N	935.7
CC(=O)NN1CCN(OC(C)=[OH+])CC1	O	874.8

CC(=O)NN1CCN(c2ccccc2)CC1

ion formed	atom	proton affinity (kJ/mol)
CC(=O)N[NH+]1CCN(c2ccccc2)CC1	N	940.5
CC(=[OH+])NN1CCN(c2ccccc2)CC1	O	926.2

CC(=O)NN1CCNCC1

ion formed	atom	proton affinity (kJ/mol)
CC(=O)NN1CC[NH2+]CC1	N	971.8
CC(=O)N[NH+]1CCNCC1	N	945.8
CC(=[OH+])NN1CCNCC1	O	917.5

CC(=O)ON1CCN(Br)CC1

ion formed	atom	proton affinity (kJ/mol)
CC(=O)O[NH+]1CCN(Br)CC1	N	922.6
CC(=O)ON1CC[NH+](Br)CC1	N	890.8
CC(=O)[OH+]N1CCN(Br)CC1	O	764.0

CC(=O)ON1CCN(C(=O)O)CC1

ion formed	atom	proton affinity (kJ/mol)
CC(=O)O[NH+]1CCN(C(=O)O)CC1	N	914.0
CC(=[OH+])ON1CCN(C(=O)O)CC1	O	862.7
CC(=O)ON1CCN(C(O)=[OH+])CC1	O	855.8
CC(=O)[OH+]N1CCN(C(=O)O)CC1	O	755.4

CC(=O)ON1CCN(C(C)C)CC1

ion formed	atom	proton affinity (kJ/mol)
CC(=O)ON1CC[NH+](C(C)C)CC1	N	966.8
CC(=O)O[NH+]1CCN(C(C)C)CC1	N	947.1
CC(=[OH+])ON1CCN(C(C)C)CC1	O	893.5